## Bonds broken and formed, computed (isolated molecules, 298.15 K, bond dissociation enthalpies in kcal/mol, machine-learned potential, ±0.5 kcal/mol)

NCC=NC(=O)CCF + methane (C) -> CCC(=O)N=CCN + fluoromethane (CF)
Broken: C-C in NCC=NC(=O)CCF 86.5, C-H in methane (C) 104.7
Formed: C-C in CCC(=O)N=CCN 84.1, C-H in fluoromethane (CF) 101.0
ΔH = 191.2 - 185.1 = 6.1 kcal/mol

COC(=O)CC(O)C#N + hydrogen bromide (Br) -> N#CC(O)CBr + methyl formate (COC=O)
Broken: C-C in COC(=O)CC(O)C#N 96.7, Br-H in hydrogen bromide (Br) 87.2
Formed: C-Br in N#CC(O)CBr 71.2, C-H in methyl formate (COC=O) 99.4
ΔH = 183.9 - 170.6 = 13.3 kcal/mol